Computed positions (bohr) and forces (hartree/bohr, ±0.00018), a distorted molecule. Atoms in the order of the SMILES, hydrogens last

C=C(/C=C/CO)c1ccccc1

Energy above the relaxed shape: 0.0164 hartree

| atom | x (bohr) | y (bohr) | z (bohr) | Fx (hartree/bohr) | Fy (hartree/bohr) | Fz (hartree/bohr) |
| --- | --- | --- | --- | --- | --- | --- |
| C1 | -4.387 | -2.504 | -1.312 | 0.0023 | -0.0001 | -0.0006 |
| C2 | -2.364 | -1.346 | -0.315 | 0.0109 | 0.0192 | -0.0155 |
| C3 | -2.291 | -0.695 | 2.369 | 0.0015 | -0.0005 | -0.0014 |
| C4 | -0.355 | 0.442 | 3.540 | -0.0003 | 0.0000 | -0.0001 |
| C5 | -0.386 | 1.079 | 6.287 | 0.0004 | 0.0004 | -0.0001 |
| O6 | -0.099 | 3.721 | 6.708 | -0.0002 | 0.0000 | -0.0001 |
| C7 | -0.132 | -0.505 | -2.008 | -0.0108 | -0.1465 | 0.0792 |
| C8 | 1.857 | -2.389 | -2.175 | -0.0035 | 0.0315 | -0.0140 |
| C9 | 3.939 | -1.774 | -3.656 | -0.0052 | -0.0114 | 0.0088 |
| C10 | 4.049 | 0.552 | -4.875 | -0.0053 | 0.0118 | -0.0029 |
| C11 | 2.069 | 2.257 | -4.608 | 0.0161 | 0.0021 | -0.0100 |
| C12 | -0.013 | 1.641 | -3.129 | -0.0029 | 0.0898 | -0.0429 |
| H13 | -5.999 | -2.979 | -0.148 | 0.0008 | -0.0018 | 0.0004 |
| H14 | -4.457 | -2.994 | -3.292 | -0.0007 | 0.0009 | -0.0004 |
| H15 | -3.953 | -1.205 | 3.460 | 0.0002 | -0.0005 | 0.0001 |
| H16 | 1.316 | 0.982 | 2.482 | 0.0000 | 0.0000 | 0.0001 |
| H17 | -2.123 | 0.373 | 7.158 | -0.0001 | 0.0001 | 0.0000 |
| H18 | 1.208 | 0.208 | 7.253 | 0.0001 | -0.0001 | 0.0001 |
| H19 | -1.370 | 4.569 | 5.732 | 0.0001 | -0.0001 | 0.0001 |
| H20 | 1.769 | -4.195 | -1.221 | -0.0047 | 0.0033 | 0.0010 |
| H21 | 5.472 | -3.108 | -3.856 | 0.0007 | -0.0002 | -0.0004 |
| H22 | 5.669 | 1.029 | -6.025 | -0.0006 | 0.0002 | 0.0002 |
| H23 | 2.144 | 4.068 | -5.551 | 0.0006 | -0.0003 | -0.0002 |
| H24 | -1.555 | 2.966 | -2.916 | 0.0007 | 0.0022 | -0.0014 |